Bond lengths and angles, calculated (gas phase, atoms numbered as in the SMILES, hydrogens last)

COC(=O)c1nccc(-c2ccc(C#N)cc2)n1:

bond	length (Å)
C1-O2	1.432
O2-C3	1.332
C3=O4	1.202
C3-C5	1.512
C5:N6	1.332
N6:C7	1.334
C7:C8	1.385
C8:C9	1.395
C9-C10	1.480
C10:C11	1.396
C11:C12	1.386
C12:C13	1.396
C13-C14	1.434
C14#N15	1.158
C13:C16	1.397
C16:C17	1.385
C9:N18	1.337
N18:C5	1.328
C17:C10	1.397

angle	value (degrees)
C1-O2-C3	113.9
O2-C3-O4	124.8
O2-C3-C5	111.9
O4-C3-C5	123.3
C3-C5-N6	118.0
C3-C5-N18	114.7
N6-C5-N18	127.3
C5-N6-C7	115.2
N6-C7-C8	122.7
C7-C8-C9	117.2
C8-C9-C10	122.9
C8-C9-N18	120.5
C10-C9-N18	116.6
C9-C10-C11	121.4

COC(=O)c1nccc(CC#N)n1:

bond	length (Å)
C1-O2	1.433
O2-C3	1.332
C3=O4	1.202
C3-C5	1.510
C5:N6	1.332
N6:C7	1.333
C7:C8	1.388
C8:C9	1.388
C9-C10	1.509
C10-C11	1.460
C11#N12	1.156
C9:N13	1.333
N13:C5	1.330

angle	value (degrees)
C1-O2-C3	113.9
O2-C3-O4	125.0
O2-C3-C5	111.8
O4-C3-C5	123.3
C3-C5-N6	117.8
C3-C5-N13	115.0
N6-C5-N13	127.2
C5-N6-C7	115.5
N6-C7-C8	122.7
C7-C8-C9	116.5
C8-C9-C10	123.9
C8-C9-N13	121.8
C10-C9-N13	114.3
C9-C10-C11	113.5